## Computed vibrations (gas phase, harmonic)

### O=S(=O)(NC1CCCC1)[C@@H]1Cc2nc[nH]c2C[C@H]1Cl, C12H18ClN3O2S

Vibrational wavenumbers, cm⁻¹: 27, 38, 43, 68, 82, 99, 117, 152, 164, 186, 241, 243, 264, 292, 299, 317, 352, 372, 434, 458, 462, 502, 516, 537, 575, 610, 618, 644, 649, 676, 704, 714, 760, 776, 819, 826, 849, 882, 898, 918, 927, 958, 968, 971, 980, 998, 999, 1013, 1063, 1107, 1123, 1137, 1138, 1159, 1171, 1180, 1205, 1211, 1218, 1235, 1240, 1256, 1263, 1275, 1294, 1298, 1311, 1322, 1330, 1331, 1343, 1347, 1366, 1372, 1393, 1400, 1414, 1463, 1474, 1487, 1490, 1496, 1501, 1501, 1525, 1532, 1660, 3021, 3028, 3040, 3052, 3058, 3070, 3072, 3088, 3089, 3101, 3103, 3116, 3124, 3130, 3139, 3262, 3551, 3672
Zero-point energy: 803.5 kJ/mol
Entropy at 298.15 K (vibrations below 60 cm^-1 counted as 60): 562.8 J/(mol K)
Rotational constants (GHz): 0.470, 0.290, 0.209

### O=S(=O)(NC1CCCC1)[C@@H]1NCC[C@@H]2COC[C@H]21, C12H22N2O3S

Vibrational wavenumbers, cm⁻¹: 30, 33, 46, 60, 98, 115, 124, 133, 162, 199, 220, 251, 277, 283, 324, 346, 363, 390, 402, 438, 461, 478, 516, 544, 584, 594, 621, 636, 682, 780, 818, 837, 847, 860, 900, 909, 917, 922, 929, 954, 960, 979, 985, 989, 1001, 1032, 1060, 1082, 1110, 1126, 1129, 1140, 1141, 1152, 1154, 1172, 1180, 1189, 1209, 1213, 1214, 1226, 1230, 1268, 1286, 1288, 1298, 1303, 1316, 1319, 1325, 1332, 1345, 1350, 1351, 1367, 1369, 1373, 1395, 1398, 1420, 1429, 1476, 1488, 1491, 1493, 1498, 1504, 1512, 1526, 1527, 1534, 2956, 2958, 2998, 3008, 3028, 3028, 3032, 3036, 3041, 3050, 3067, 3090, 3092, 3094, 3096, 3101, 3112, 3115, 3116, 3125, 3526, 3599
Zero-point energy: 918.7 kJ/mol
Entropy at 298.15 K (vibrations below 60 cm^-1 counted as 60): 555.7 J/(mol K)
Rotational constants (GHz): 0.544, 0.279, 0.246